## Enthalpies of homolysis (computed, isolated molecules, 298.15 K, ±0.4 kcal/mol)

### C#CCC=[N+](C)[O-]

{"bond": "C-H", "radicals_formed": "[C]#CCC=[N+](C)[O-] + hydrogen atom, [H]", "enthalpy_of_homolysis_kcal_per_mol": 133.5}
{"bond": "C-H", "radicals_formed": "C#CC[C]=[N+](C)[O-] + hydrogen atom, [H]", "enthalpy_of_homolysis_kcal_per_mol": 114.9}
{"bond": "C-C", "radicals_formed": "[C]#C + [CH2]C=[N+](C)[O-]", "enthalpy_of_homolysis_kcal_per_mol": 100.0}
{"bond": "C-C", "radicals_formed": "C#C[CH2] + [CH]=[N+](C)[O-]", "enthalpy_of_homolysis_kcal_per_mol": 95.7}
{"bond": "C-H", "radicals_formed": "C#CCC=[N+]([CH2])[O-] + hydrogen atom, [H]", "enthalpy_of_homolysis_kcal_per_mol": 95.6}
{"bond": "C-H", "radicals_formed": "C#C[CH]C=[N+](C)[O-] + hydrogen atom, [H]", "enthalpy_of_homolysis_kcal_per_mol": 71.5}

### C#CCS

{"bond": "C-H", "radicals_formed": "[C]#CCS + hydrogen atom, [H]", "enthalpy_of_homolysis_kcal_per_mol": 133.4}
{"bond": "C-C", "radicals_formed": "[C]#C + [CH2]S", "enthalpy_of_homolysis_kcal_per_mol": 116.6}
{"bond": "S-H", "radicals_formed": "C#CC[S] + hydrogen atom, [H]", "enthalpy_of_homolysis_kcal_per_mol": 87.6}
{"bond": "C-H", "radicals_formed": "C#C[CH]S + hydrogen atom, [H]", "enthalpy_of_homolysis_kcal_per_mol": 83.5}
{"bond": "C-S", "radicals_formed": "C#C[CH2] + sulfanyl radical, [SH]", "enthalpy_of_homolysis_kcal_per_mol": 61.5}

### N#Cc1ccc(-c2ccccc2)c(C2CC2)c1

{"bond": "C-C", "radicals_formed": "[C]#N + [c]1ccc(-c2ccccc2)c(C2CC2)c1", "enthalpy_of_homolysis_kcal_per_mol": 134.1}
{"bond": "C-C", "radicals_formed": "N#Cc1cc[c]c(C2CC2)c1 + phenyl radical, [c]1ccccc1", "enthalpy_of_homolysis_kcal_per_mol": 116.0}
{"bond": "C-H", "radicals_formed": "N#Cc1[c]cc(-c2ccccc2)c(C2CC2)c1 + hydrogen atom, [H]", "enthalpy_of_homolysis_kcal_per_mol": 114.5}
{"bond": "C-H", "radicals_formed": "N#Cc1[c]c(C2CC2)c(-c2ccccc2)cc1 + hydrogen atom, [H]", "enthalpy_of_homolysis_kcal_per_mol": 114.4}
{"bond": "C-H", "radicals_formed": "N#Cc1c[c]c(-c2ccccc2)c(C2CC2)c1 + hydrogen atom, [H]", "enthalpy_of_homolysis_kcal_per_mol": 113.3}
{"bond": "C-H", "radicals_formed": "N#Cc1ccc(-c2cc[c]cc2)c(C2CC2)c1 + hydrogen atom, [H]", "enthalpy_of_homolysis_kcal_per_mol": 113.0}
{"bond": "C-H", "radicals_formed": "N#Cc1ccc(-c2c[c]ccc2)c(C2CC2)c1 + hydrogen atom, [H]", "enthalpy_of_homolysis_kcal_per_mol": 112.7}
{"bond": "C-H", "radicals_formed": "N#Cc1ccc(-c2[c]cccc2)c(C2CC2)c1 + hydrogen atom, [H]", "enthalpy_of_homolysis_kcal_per_mol": 112.2}
{"bond": "C-C", "radicals_formed": "N#Cc1c[c]c(-c2ccccc2)cc1 + [CH]1CC1", "enthalpy_of_homolysis_kcal_per_mol": 111.5}
{"bond": "C-H", "radicals_formed": "N#Cc1ccc(-c2ccccc2)c(C2[CH]C2)c1 + hydrogen atom, [H]", "enthalpy_of_homolysis_kcal_per_mol": 109.2}
{"bond": "C-H", "radicals_formed": "N#Cc1ccc(-c2ccccc2)c([C]2CC2)c1 + hydrogen atom, [H]", "enthalpy_of_homolysis_kcal_per_mol": 96.7}